## Calculated bond dissociation enthalpy by substituent (gas phase, 298.15 K, ±0.5 kcal/mol)

substituent: molecule; product; bond dissociation enthalpy (kcal/mol)
4-methylphenyl: Cc1ccc(CCc2ccc([N+](=O)[O-])cc2)cc1; Cc1ccc([CH]Cc2ccc([N+](=O)[O-])cc2)cc1 + [H]; 89.4
amino: NCCc1ccc([N+](=O)[O-])cc1; N[CH]Cc1ccc([N+](=O)[O-])cc1 + [H]; 92.0
hydroxy: O=[N+]([O-])c1ccc(CCO)cc1; O=[N+]([O-])c1ccc(C[CH]O)cc1 + [H]; 95.5
dimethylphosphino: CP(C)CCc1ccc([N+](=O)[O-])cc1; CP(C)[CH]Cc1ccc([N+](=O)[O-])cc1 + [H]; 95.9
methylsulfinyl: CS(=O)CCc1ccc([N+](=O)[O-])cc1; CS(=O)[CH]Cc1ccc([N+](=O)[O-])cc1 + [H]; 98.4
chloromethyl: O=[N+]([O-])c1ccc(CCCCl)cc1; O=[N+]([O-])c1ccc(C[CH]CCl)cc1 + [H]; 98.8
methyl: CCCc1ccc([N+](=O)[O-])cc1; C[CH]Cc1ccc([N+](=O)[O-])cc1 + [H]; 99.2
H: CCc1ccc([N+](=O)[O-])cc1; [CH2]Cc1ccc([N+](=O)[O-])cc1 + [H]; 101.9

4-nitrophenyl: COCCC(Br)c1ccc([N+](=O)[O-])cc1; COCC[CH]c1ccc([N+](=O)[O-])cc1 + [Br]; 58.5
mercapto: COCCC(S)Br; COCC[CH]S + [Br]; 64.5
chloro: COCCC(Cl)Br; COCC[CH]Cl + [Br]; 66.2
phenoxy: COCCC(Br)Oc1ccccc1; COCC[CH]Oc1ccccc1 + [Br]; 70.1
dimethylamino: COCCC(Br)N(C)C; COCC[CH]N(C)C + [Br]; 71.6
H: COCCCBr; [CH2]CCOC + [Br]; 72.2
isopropyl: COCCC(Br)C(C)C; COCC[CH]C(C)C + [Br]; 73.0

amino: CC(CN)CS; CC([CH]N)CS + [H]; 92.4
methylthio: CSCC(C)CS; CS[CH]C(C)CS + [H]; 93.1
mercapto: CC(CS)CS; CC([CH]S)CS + [H]; 94.9
methoxy: COCC(C)CS; CO[CH]C(C)CS + [H]; 95.4
isopropyl: CC(C)CC(C)CS; CC(C)[CH]C(C)CS + [H]; 98.7
hydroxymethyl: CC(CS)CCO; CC([CH]CO)CS + [H]; 99.5
trifluoromethyl: CC(CS)CC(F)(F)F; CC([CH]C(F)(F)F)CS + [H]; 101.9
H: CC(C)CS; [CH2]C(C)CS + [H]; 101.9